# Computed vibrations (gas phase, harmonic)

## C=C[C@]12Cc3ccncc3[C@@H](S(C)(=O)=O)[C@H]1CCS2, C14H17NO2S2

Vibrational wavenumbers, cm⁻¹: 41, 77, 80, 84, 104, 145, 148, 173, 185, 213, 221, 249, 265, 282, 301, 336, 352, 357, 398, 404, 436, 465, 510, 522, 528, 546, 581, 617, 655, 685, 703, 722, 740, 776, 795, 829, 840, 854, 874, 914, 943, 947, 972, 975, 976, 986, 1001, 1009, 1021, 1025, 1052, 1074, 1110, 1120, 1141, 1163, 1178, 1200, 1215, 1228, 1242, 1255, 1270, 1281, 1283, 1305, 1310, 1326, 1327, 1344, 1353, 1368, 1384, 1399, 1445, 1453, 1458, 1466, 1484, 1500, 1522, 1529, 1608, 1637, 1685, 3018, 3048, 3057, 3067, 3067, 3075, 3092, 3119, 3134, 3148, 3158, 3169, 3172, 3188, 3188, 3194, 3244
Zero-point energy: 763.9 kJ/mol
Entropy at 298.15 K (vibrations below 60 cm^-1 counted as 60): 550.4 J/(mol K)
Rotational constants (GHz): 0.412, 0.333, 0.230

## C=C[C@]12Cc3ccncc3[C@@H](S(C)(=O)=O)[C@@H]1CCS2, C14H17NO2S2

Vibrational wavenumbers, cm⁻¹: 39, 56, 79, 81, 84, 110, 176, 179, 201, 206, 237, 257, 260, 274, 292, 317, 356, 359, 367, 421, 457, 485, 491, 518, 535, 550, 563, 598, 661, 690, 700, 723, 728, 754, 793, 835, 848, 861, 877, 899, 936, 963, 966, 969, 974, 993, 999, 1004, 1022, 1051, 1074, 1088, 1104, 1127, 1140, 1152, 1166, 1189, 1204, 1218, 1231, 1232, 1262, 1271, 1274, 1300, 1307, 1330, 1338, 1349, 1351, 1364, 1372, 1401, 1442, 1443, 1458, 1462, 1482, 1494, 1508, 1526, 1605, 1637, 1684, 3012, 3035, 3041, 3062, 3065, 3075, 3090, 3128, 3136, 3148, 3153, 3164, 3174, 3181, 3191, 3195, 3245
Zero-point energy: 762.5 kJ/mol
Entropy at 298.15 K (vibrations below 60 cm^-1 counted as 60): 555.1 J/(mol K)
Rotational constants (GHz): 0.441, 0.320, 0.221

## C=C[C@]12Cc3nc(CO)ccc3[C@H]1CC[C@H](OC)C2, C16H21NO2

Vibrational wavenumbers, cm⁻¹: 30, 52, 71, 88, 94, 115, 142, 152, 189, 212, 236, 244, 268, 293, 322, 337, 366, 395, 408, 425, 450, 459, 481, 508, 543, 554, 602, 632, 661, 682, 700, 737, 743, 772, 810, 830, 849, 878, 903, 935, 938, 961, 973, 981, 990, 1012, 1030, 1039, 1040, 1067, 1082, 1104, 1110, 1122, 1147, 1152, 1160, 1172, 1185, 1199, 1220, 1238, 1238, 1258, 1266, 1273, 1276, 1289, 1311, 1327, 1343, 1345, 1356, 1366, 1375, 1394, 1400, 1406, 1448, 1460, 1471, 1475, 1481, 1483, 1489, 1496, 1499, 1505, 1520, 1522, 1632, 1643, 1686, 2977, 2998, 3000, 3002, 3027, 3035, 3040, 3044, 3047, 3063, 3079, 3087, 3098, 3099, 3133, 3147, 3163, 3175, 3192, 3236, 3692
Zero-point energy: 905.9 kJ/mol
Entropy at 298.15 K (vibrations below 60 cm^-1 counted as 60): 552.1 J/(mol K)
Rotational constants (GHz): 0.765, 0.229, 0.207

## C=C[C@]12Cc3nc(CO)ccc3[C@@H]1CC[C@H](OC)C2, C16H21NO2

Vibrational wavenumbers, cm⁻¹: 28, 48, 71, 78, 89, 132, 149, 165, 199, 210, 225, 259, 284, 311, 341, 362, 382, 393, 413, 442, 452, 477, 480, 489, 502, 561, 575, 627, 646, 685, 704, 740, 752, 771, 814, 831, 842, 863, 904, 930, 944, 956, 969, 979, 992, 1007, 1035, 1040, 1054, 1080, 1099, 1109, 1112, 1132, 1136, 1147, 1166, 1172, 1176, 1186, 1224, 1231, 1240, 1254, 1265, 1270, 1277, 1299, 1306, 1330, 1339, 1346, 1354, 1360, 1383, 1392, 1395, 1409, 1449, 1458, 1473, 1476, 1480, 1486, 1489, 1498, 1504, 1507, 1520, 1522, 1633, 1646, 1682, 2939, 2971, 2999, 3008, 3023, 3027, 3035, 3040, 3046, 3061, 3082, 3092, 3102, 3118, 3134, 3151, 3177, 3190, 3193, 3236, 3683
Zero-point energy: 906.3 kJ/mol
Entropy at 298.15 K (vibrations below 60 cm^-1 counted as 60): 549.1 J/(mol K)
Rotational constants (GHz): 0.956, 0.212, 0.194

## C=C[C@]12N[C@H]1CC[C@@H](OC)CS2, C9H15NOS

Vibrational wavenumbers, cm⁻¹: 63, 81, 92, 130, 154, 220, 236, 259, 268, 309, 332, 348, 376, 435, 472, 495, 535, 634, 659, 675, 709, 803, 841, 861, 888, 903, 937, 951, 987, 1001, 1009, 1020, 1057, 1101, 1117, 1145, 1151, 1170, 1184, 1208, 1227, 1239, 1260, 1279, 1310, 1315, 1327, 1361, 1380, 1393, 1396, 1435, 1454, 1458, 1481, 1485, 1492, 1503, 1520, 1682, 2947, 2995, 3037, 3050, 3054, 3060, 3091, 3101, 3106, 3130, 3138, 3150, 3162, 3252, 3491
Zero-point energy: 607.6 kJ/mol
Entropy at 298.15 K (vibrations below 60 cm^-1 counted as 60): 453.1 J/(mol K)
Rotational constants (GHz): 1.604, 0.577, 0.506